Reaction thermochemistry, calculated (isolated molecules, 298.15 K, ±0.4 to 0.9 kcal/mol):

reaction,reaction enthalpy (kcal/mol),ΔG (kcal/mol)
CN(C)C#[N+][O-] + ClCl (chlorine) = CN(C#[N+][O-])CCl + Cl (hydrogen chloride),-27.4,-27.2
C#CCC(F)F + ClCl (chlorine) = C#CC(Cl)C(F)F + Cl (hydrogen chloride),-23.1,-22.5
C#CCC(F)F + ClCl (chlorine) = C#CCC(F)(F)Cl + Cl (hydrogen chloride),-29.0,-28.1
C#CCC(F)F + C (methane) = C#CCC (ethylacetylene) + FCF,7.5,5.9
C#CCC(F)F + C (methane) = C#C (acetylene) + CCC(F)F,4.7,4.8
C#CCC(F)F + [H][H] (hydrogen) = C=CCC(F)F,-41.6,-32.8
CC(=O)Cc1ccc(CN)s1 + ClCl (chlorine) = NCc1ccc(CC(=O)CCl)s1 + Cl (hydrogen chloride),-25.5,-24.3
CC(=O)Cc1ccc(CN)s1 + CN (methylamine) = CN=C(C)Cc1ccc(CN)s1 + O (water),-1.1,0.1
CC(=O)Cc1ccc(CN)s1 + C (methane) = CC=O (acetaldehyde) + CCc1ccc(CN)s1,8.8,6.8
CC(=O)Cc1ccc(CN)s1 + C (methane) = CC (ethane) + NCc1ccc(CC=O)s1,10.2,9.4
CC(=O)Cc1ccc(CN)s1 + NO (hydroxylamine) = CC(Cc1ccc(CN)s1)=NO + O (water),-11.6,-10.0
CC(=O)Cc1ccc(CN)s1 + ClCl (chlorine) = CC(=O)Cc1cc(Cl)c(CN)s1 + Cl (hydrogen chloride),-28.4,-27.8
CC(=O)Cc1ccc(CN)s1 + ClCl (chlorine) = CC(=O)Cc1sc(CN)cc1Cl + Cl (hydrogen chloride),-28.9,-28.3
CC(=O)Cc1ccc(CN)s1 + O[N+](=O)[O-] (nitric acid) = CC(=O)Cc1cc([N+](=O)[O-])c(CN)s1 + O (water),-29.7,-27.5
COCC(N)=S + ClCl (chlorine) = NC(=S)COCCl + Cl (hydrogen chloride),-30.9,-30.1
COCC(N)=S + ClCl (chlorine) = COC(Cl)C(N)=S + Cl (hydrogen chloride),-30.1,-29.2
COCC(N)=S + C (methane) = CCOC + NC=S,8.6,6.7
CN(C)CC(=O)CN + CO (methanol) = COC(O)(CN)CN(C)C,-11.9,2.1
CN(C)CC(=O)CN + CN (methylamine) = CN=C(CN)CN(C)C + O (water),0.0,1.6
CN(C)CC(=O)CN + C#N (hydrogen cyanide) = CN(C)CC(O)(C#N)CN,-14.8,-2.5
CN(C)CC(=O)CN + ClCl (chlorine) = CN(C)C(Cl)C(=O)CN + Cl (hydrogen chloride),-32.2,-31.5
CN(C)CC(=O)CN + ClCl (chlorine) = CN(C)CC(=O)C(N)Cl + Cl (hydrogen chloride),-32.1,-30.8
CN(C)CC(=O)CN + C (methane) = CC(=O)CN + CN(C)C (trimethylamine),2.4,0.5
CN(C)CC(=O)CN + [H][H] (hydrogen) = CN(C)CC(O)CN,-17.5,-7.7
CN(C)CC(=O)CN + C (methane) = CCN (ethylamine) + CN(C)CC=O,10.2,8.3
C=CC(C=O)CCl + O (water) = C=CC(CCl)C(O)O,-9.5,2.5
C=CC(C=O)CCl + O (water) = O=CC(CCl)CCO,-9.6,1.9
C=CC(C=O)CCl + O (water) = C=CC(C=O)CO + Cl (hydrogen chloride),3.7,4.9
C=CC(C=O)CCl + C#N (hydrogen cyanide) = C=CC(CCl)C(O)C#N,-13.8,-2.1
C=CC(C=O)CCl + BrBr (bromine) = O=CC(CCl)C(Br)CBr,-27.7,-15.8
C=CC(C=O)CCl + NO (hydroxylamine) = C=CC(C=NO)CCl + O (water),-13.0,-11.4
C=CC(C=O)CCl = C=CC(=C)C=O + Cl (hydrogen chloride),8.0,-1.8
C=CC(C=O)CCl + C (methane) = C=CCCCl + CC=O (acetaldehyde),2.1,0.0
C#CCN=CCCc1ccccc1 + O[N+](=O)[O-] (nitric acid) = C#CCN=CCCc1ccc([N+](=O)[O-])cc1 + O (water),-31.4,-29.5
C#CCN=CCCc1ccccc1 + ClCl (chlorine) = C#CC(Cl)N=CCCc1ccccc1 + Cl (hydrogen chloride),-28.9,-28.7
C#CCN=CCCc1ccccc1 + O[N+](=O)[O-] (nitric acid) = C#CCN=CCCc1ccccc1[N+](=O)[O-] + O (water),-29.1,-27.2
C#CCN=CCCc1ccccc1 + [H][H] (hydrogen) = C=CCN=CCCc1ccccc1,-42.8,-33.7
C#CCN=CCCc1ccccc1 + [H][H] (hydrogen) = C#CCNCCCc1ccccc1,-22.0,-13.2
C#CCN=CCCc1ccccc1 + C (methane) = C#C (acetylene) + CCN=CCCc1ccccc1,3.8,3.1
C#CCN=CCCc1ccccc1 + ClCl (chlorine) = C#CCN=CCC(Cl)c1ccccc1 + Cl (hydrogen chloride),-29.4,-29.0
C#CCN=CCCc1ccccc1 + ClCl (chlorine) = C#CCN=CCCc1ccc(Cl)cc1 + Cl (hydrogen chloride),-29.5,-29.4
FC(F)(F)CCc1ccccc1 + ClCl (chlorine) = FC(F)(F)C(Cl)Cc1ccccc1 + Cl (hydrogen chloride),-25.2,-24.2
FC(F)(F)CCc1ccccc1 + O[N+](=O)[O-] (nitric acid) = O=[N+]([O-])c1cccc(CCC(F)(F)F)c1 + O (water),-30.1,-28.4
FC(F)(F)CCc1ccccc1 + ClCl (chlorine) = FC(F)(F)CC(Cl)c1ccccc1 + Cl (hydrogen chloride),-26.9,-25.9
FC(F)(F)CCc1ccccc1 + ClCl (chlorine) = FC(F)(F)CCc1ccc(Cl)cc1 + Cl (hydrogen chloride),-29.2,-28.5
FC(F)(F)CCc1ccccc1 + O[N+](=O)[O-] (nitric acid) = O=[N+]([O-])c1ccccc1CCC(F)(F)F + O (water),-28.0,-26.0
FC(F)(F)CCc1ccccc1 + ClCl (chlorine) = FC(F)(F)CCc1ccccc1Cl + Cl (hydrogen chloride),-29.9,-28.9
FC(F)(F)CCc1ccccc1 + C (methane) = CC(F)(F)F + CCc1ccccc1 (ethylbenzene),2.1,0.4
FC(F)(F)CCc1ccccc1 + C (methane) = CCCc1ccccc1 + FC(F)F (fluoroform),10.1,8.0
NCCC(N)CCl + C (methane) = CCCN + NCCCl,6.6,3.9
NCCC(N)CCl + O (water) = NCCC(N)CO + Cl (hydrogen chloride),5.0,6.4
NCCC(N)CCl + ClCl (chlorine) = NCCC(N)(Cl)CCl + Cl (hydrogen chloride),-35.0,-33.8
NCCC(N)CCl + C (methane) = CC(N)CCl + CCN (ethylamine),3.1,0.7
NCCC(N)CCl + ClCl (chlorine) = NCC(Cl)C(N)CCl + Cl (hydrogen chloride),-31.2,-30.7
NCCC(N)CCl = C=C(N)CCN + Cl (hydrogen chloride),8.2,-2.2
N#CC1CC(F)CCC1=O + NO (hydroxylamine) = N#CC1CC(F)CCC1=NO + O (water),-11.6,-10.0
N#CC1CC(F)CCC1=O + C (methane) = C#N (hydrogen cyanide) + CC1CC(F)CCC1=O,4.9,4.7
N#CC1CC(F)CCC1=O + C#N (hydrogen cyanide) = N#CC1CC(F)CCC1(O)C#N,-14.2,-2.5
N#CC1CC(F)CCC1=O + [H][H] (hydrogen) = N#CC1CC(F)CCC1O,-20.0,-10.8
N#CC1CC(F)CCC1=O + ClCl (chlorine) = N#CC1CC(F)CC(Cl)C1=O + Cl (hydrogen chloride),-25.5,-24.9
N#CC1CC(F)CCC1=O + CO (methanol) = COC1(O)CCC(F)CC1C#N,-14.6,-0.9
N#CC1CC(F)CCC1=O + O (water) = NC(=O)C1CC(F)CCC1=O,-21.4,-9.7
N#CC1CC(F)CCC1=O + ClCl (chlorine) = N#CC1C(=O)CCC(F)C1Cl + Cl (hydrogen chloride),-25.9,-25.2
NC(=O)C1CCCC(Br)O1 + C (methane) = CC1CCCC(Br)O1 + NC=O (formamide),7.3,5.0
NC(=O)C1CCCC(Br)O1 + O (water) = N (ammonia) + O=C(O)C1CCCC(Br)O1,4.8,5.1
NC(=O)C1CCCC(Br)O1 + N (ammonia) = NC(=O)C1CCCC(N)O1 + Br (hydrogen bromide),0.0,0.5
NC(=O)C1CCCC(Br)O1 = NC(=O)C1CCC=CO1 + Br (hydrogen bromide),16.6,5.4
NC(=O)C1CCCC(Br)O1 + ClCl (chlorine) = NC(=O)C1CC(Cl)CC(Br)O1 + Cl (hydrogen chloride),-30.2,-29.6
NC(=O)C1CCCC(Br)O1 + ClCl (chlorine) = NC(=O)C1CCCC(Cl)(Br)O1 + Cl (hydrogen chloride),-27.5,-26.7
NC(=O)C1CCCC(Br)O1 + Cl (hydrogen chloride) = NC(=O)C1CCCC(Cl)O1 + Br (hydrogen bromide),1.6,1.6